**Conformers, computed (isolated molecules, atoms numbered as in the SMILES, hydrogens last, ±0.1 kcal/mol)**

CC(=O)NC(=N)CCl:

conformer	shape	relative energy (kcal/mol)
1	C1-C2-N4-C5 -179°; C2-N4-C5-N6 179°; N4-C5-C7-Cl8 -179°	0.00
2	C1-C2-N4-C5 174°; C2-N4-C5-N6 0°; N4-C5-C7-Cl8 45°; hydrogen bond N6-H···O3 2.04 Å	0.42
3	C1-C2-N4-C5 -178°; C2-N4-C5-N6 164°; N4-C5-C7-Cl8 -68°	2.60
4	C1-C2-N4-C5 -4°; C2-N4-C5-N6 0°; N4-C5-C7-Cl8 46°	3.33
5	C1-C2-N4-C5 6°; C2-N4-C5-N6 15°; N4-C5-C7-Cl8 -50°	5.01

15
CC(=O)NC(=N)CCl conformer 1, 0.00 kcal/mol
C 0.4163 0.3101 -2.5173
C -0.2100 0.2912 -1.1457
O -1.3567 0.6418 -0.9543
N 0.6145 -0.1715 -0.1496
C 0.3442 -0.3375 1.2153
N 1.2939 -0.7991 1.9160
C -1.0387 0.0582 1.6781
Cl -1.2284 -0.1750 3.4282
H 0.0139 -0.5246 -3.0889
H 0.1219 1.2293 -3.0143
H 1.5005 0.2328 -2.4962
H 1.5538 -0.4435 -0.3904
H 1.0043 -0.8790 2.8862
H -1.2339 1.1011 1.4559
H -1.7956 -0.5345 1.1768

15
CC(=O)NC(=N)CCl conformer 2, 0.42 kcal/mol
C 2.4683 -0.0301 -0.3710
C 1.2594 0.0537 0.5246
O 1.3490 0.1060 1.7343
N 0.0514 0.0507 -0.1362
C -1.2122 0.0099 0.4661
N -1.4776 -0.0336 1.7044
C -2.3591 0.1111 -0.5032
Cl -2.1434 -0.9242 -1.9458
H 3.2401 0.6196 0.0298
H 2.2529 0.2428 -1.4014
H 2.8415 -1.0528 -0.3487
H 0.0690 -0.0648 -1.1358
H -0.6169 -0.0224 2.2483
H -3.2647 -0.1956 0.0036
H -2.4578 1.1299 -0.8691

15
CC(=O)NC(=N)CCl conformer 3, 2.60 kcal/mol
C 1.4061 -1.3374 -1.6294
C 0.2481 -0.8230 -0.8123
O -0.8860 -1.2195 -0.9685
N 0.6086 0.1096 0.1384
C -0.1927 0.7531 1.0803
N 0.4155 1.3294 2.0390
C -1.6792 0.7675 0.8691
Cl -2.0856 1.7767 -0.5442
H 1.7891 -2.2434 -1.1609
H 2.2156 -0.6157 -1.7092
H 1.0399 -1.5936 -2.6182
H 1.5904 0.2887 0.2732
H -0.2461 1.8132 2.6377
H -2.0694 -0.2229 0.6707
H -2.1544 1.2172 1.7344

15
CC(=O)NC(=N)CCl conformer 4, 3.33 kcal/mol
C 0.5779 1.5712 -1.5581
C -0.3517 0.3998 -1.6072
O -0.9843 0.0922 -2.5932
N -0.5178 -0.3831 -0.4616
C 0.0926 -0.3267 0.7732
N 0.9852 0.5320 1.0722
C -0.4650 -1.3195 1.7684
Cl -0.6718 -2.9587 1.0980
H 1.5907 1.2407 -1.3418
H 0.3011 2.2477 -0.7537
H 0.5272 2.0674 -2.5210
H -1.1338 -1.1651 -0.6245
H 1.2923 0.3939 2.0294
H -1.4470 -0.9927 2.1026
H 0.2044 -1.3992 2.6174

CC(=O)NC(=N)C[SiH3]:

conformer	shape	relative energy (kcal/mol)
1	C1-C2-N4-C5 175°; C2-N4-C5-N6 2°; N4-C5-C7-Si8 74°; hydrogen bond N6-H···O3 2.04 Å	0.00
2	C1-C2-N4-C5 1°; C2-N4-C5-N6 2°; N4-C5-C7-Si8 85°	0.97
3	C1-C2-N4-C5 -180°; C2-N4-C5-N6 173°; N4-C5-C7-Si8 74°	1.29
4	C1-C2-N4-C5 177°; C2-N4-C5-N6 179°; N4-C5-C7-Si8 -179°	2.20
5	C1-C2-N4-C5 -2°; C2-N4-C5-N6 -12°; N4-C5-C7-Si8 76°	3.61

18
CC(=O)NC(=N)C[SiH3] conformer 1, 0.00 kcal/mol
C 2.6025 1.2769 0.3203
C 1.8905 -0.0524 0.3432
O 2.4810 -1.1098 0.2586
N 0.5204 0.0398 0.4348
C -0.4048 -1.0261 0.3770
N -0.1190 -2.2556 0.2574
C -1.8293 -0.5611 0.4366
Si -2.4145 0.2310 -1.1660
H 2.0838 2.0368 0.9015
H 2.6700 1.6178 -0.7124
H 3.6078 1.1395 0.7040
H 0.1354 0.9663 0.4924
H 0.8894 -2.3813 0.2110
H -2.4475 -1.4335 0.6405
H -1.9682 0.1501 1.2552
H -1.6200 1.4510 -1.4306
H -2.2456 -0.7050 -2.2897
H -3.8320 0.6157 -1.0337

18
CC(=O)NC(=N)C[SiH3] conformer 2, 0.97 kcal/mol
C -0.5160 -2.7529 -0.2053
C 0.7164 -2.0157 0.2135
O 1.7999 -2.5470 0.3375
N 0.6341 -0.6485 0.4732
C -0.4369 0.2363 0.4457
N -1.6219 -0.1551 0.1840
C -0.0164 1.6584 0.7028
Si 0.5622 2.5127 -0.8758
H -0.9524 -2.2965 -1.0900
H -1.2748 -2.6907 0.5706
H -0.2323 -3.7827 -0.3931
H 1.5316 -0.2693 0.7279
H -2.2533 0.6390 0.2023
H 0.7860 1.6982 1.4423
H -0.8606 2.2132 1.1111
H -0.5608 2.5831 -1.8273
H 1.0248 3.8737 -0.5480
H 1.6704 1.7438 -1.4713

18
CC(=O)NC(=N)C[SiH3] conformer 3, 1.29 kcal/mol
C 1.2842 0.0751 2.4733
C 0.8880 -0.0276 1.0217
O 1.4173 -0.8081 0.2576
N -0.1430 0.8134 0.6654
C -0.7671 0.9761 -0.5892
N -1.8072 1.6998 -0.7314
C -0.1740 0.2703 -1.7581
Si -0.5262 -1.5887 -1.7333
H 2.3004 -0.2889 2.5795
H 1.2132 1.0936 2.8502
H 0.6245 -0.5598 3.0643
H -0.5304 1.3751 1.4052
H -2.1199 2.0945 0.1542
H -0.6172 0.7144 -2.6463
H 0.9060 0.3988 -1.7779
H -1.6095 -1.8641 -2.7010
H 0.6612 -2.3609 -2.1315
H -1.0001 -2.0129 -0.4028

18
CC(=O)NC(=N)C[SiH3] conformer 4, 2.20 kcal/mol
C -2.7946 0.8837 -1.3309
C -1.5914 0.8058 -0.4222
O -1.3804 1.6081 0.4573
N -0.7566 -0.2591 -0.7200
C 0.4682 -0.6261 -0.1393
N 1.1154 -1.6559 -0.5246
C 1.0357 0.2159 0.9564
Si 2.6946 -0.4483 1.5419
H -3.2576 -0.0918 -1.4710
H -2.4867 1.2597 -2.3065
H -3.5111 1.5719 -0.8970
H -1.0645 -0.8581 -1.4682
H 0.6454 -2.1633 -1.2721
H 1.1322 1.2484 0.6174
H 0.3280 0.2691 1.7851
H 2.5725 -1.7976 2.1176
H 3.6988 -0.4305 0.4653
H 3.1522 0.4681 2.6107